Conformers, computed (gas phase, atoms numbered as in the SMILES, hydrogens last, machine-learned potential, ±0.1 kcal/mol)

**C[C@@H](O)[C@H](O)CF**

conformer	shape	ΔE (kcal/mol)
1	C1-C2-O3-H12 71°; C1-C2-C4-O5 -66°; C2-C4-O5-H14 -167°; C2-C4-C6-F7 175°	0.00
2	C1-C2-O3-H12 170°; C1-C2-C4-O5 -175°; C2-C4-O5-H14 -179°; C2-C4-C6-F7 176°; hydrogen bond O3-H···O5 2.19 Å	0.23
3	C1-C2-O3-H12 167°; C1-C2-C4-O5 -174°; C2-C4-O5-H14 -77°; C2-C4-C6-F7 63°; hydrogen bond O3-H···O5 2.22 Å	0.60
4	C1-C2-O3-H12 -51°; C1-C2-C4-O5 -67°; C2-C4-O5-H14 -42°; C2-C4-C6-F7 -62°; hydrogen bond O5-H···O3 2.15 Å	0.92
5	C1-C2-O3-H12 -71°; C1-C2-C4-O5 -178°; C2-C4-O5-H14 43°; C2-C4-C6-F7 47°; hydrogen bond O5-H···O3 2.18 Å	1.57

**C[C@@H](O)[C@H](O)Cc1ccccc1**

conformer	shape	ΔE (kcal/mol)
1	C1-C2-O3-H17 168°; C1-C2-C4-O5 -175°; C2-C4-O5-H19 179°; C2-C4-C6-C7 177°; C4-C6-C7-C8 81°; hydrogen bond O3-H···O5 2.16 Å	0.00
2	C1-C2-O3-H17 73°; C1-C2-C4-O5 -66°; C2-C4-O5-H19 -170°; C2-C4-C6-C7 176°; C4-C6-C7-C8 82°	0.38
3	C1-C2-O3-H17 -168°; C1-C2-C4-O5 -75°; C2-C4-O5-H19 -31°; C2-C4-C6-C7 56°; C4-C6-C7-C8 77°; hydrogen bond O5-H···O3 2.07 Å	0.64
4	C1-C2-O3-H17 -44°; C1-C2-C4-O5 -62°; C2-C4-O5-H19 -49°; C2-C4-C6-C7 -62°; C4-C6-C7-C8 103°; hydrogen bond O5-H···O3 2.25 Å	1.19
5	C1-C2-O3-H17 -69°; C1-C2-C4-O5 -176°; C2-C4-O5-H19 44°; C2-C4-C6-C7 50°; C4-C6-C7-C8 64°; hydrogen bond O5-H···O3 2.14 Å	1.40

**C[C@@H](O)[C@H](O)Oc1ccccc1**

conformer	shape	ΔE (kcal/mol)
1	C1-C2-O3-H17 -174°; C1-C2-C4-O5 -64°; C2-C4-O5-H19 -40°; C2-C4-O6-C7 -167°; C4-O6-C7-C8 -12°; hydrogen bond O5-H···O3 2.22 Å	0.00
2	C1-C2-O3-H17 167°; C1-C2-C4-O5 -173°; C2-C4-O5-H19 -72°; C2-C4-O6-C7 -162°; C4-O6-C7-C8 -15°; hydrogen bond O3-H···O5 2.25 Å	1.80
3	C1-C2-O3-H17 174°; C1-C2-C4-O5 -176°; C2-C4-O5-H19 173°; C2-C4-O6-C7 -170°; C4-O6-C7-C8 7°	2.65
4	C1-C2-O3-H17 -48°; C1-C2-C4-O5 -72°; C2-C4-O5-H19 -43°; C2-C4-O6-C7 -166°; C4-O6-C7-C8 -11°; hydrogen bond O5-H···O3 2.10 Å	2.81
5	C1-C2-O3-H17 64°; C1-C2-C4-O5 59°; C2-C4-O5-H19 176°; C2-C4-O6-C7 -170°; C4-O6-C7-C8 9°	3.45

**C[C@@H](O)[C@H](O)S(C)(=O)=O**

conformer	shape	ΔE (kcal/mol)
1	C1-C2-O3-H14 -173°; C1-C2-C4-O5 -75°; C2-C4-O5-H16 -29°; C2-C4-S6-C7 169°; hydrogen bond O3-H···O9 2.06 Å; hydrogen bond O5-H···O3 2.06 Å	0.00
2	C1-C2-O3-H14 67°; C1-C2-C4-O5 -73°; C2-C4-O5-H16 -173°; C2-C4-S6-C7 54°	2.94
3	C1-C2-O3-H14 174°; C1-C2-C4-O5 -176°; C2-C4-O5-H16 -175°; C2-C4-S6-C7 49°; hydrogen bond O5-H···O8 2.26 Å	4.13
4	C1-C2-O3-H14 168°; C1-C2-C4-O5 -168°; C2-C4-O5-H16 -76°; C2-C4-S6-C7 -171°; hydrogen bond O3-H···O5 2.19 Å; hydrogen bond O5-H···O9 2.24 Å	4.58
5	C1-C2-O3-H14 -175°; C1-C2-C4-O5 -72°; C2-C4-O5-H16 -33°; C2-C4-S6-C7 -74°; hydrogen bond O3-H···O8 1.99 Å; hydrogen bond O5-H···O3 2.12 Å	4.64